## Heats of reaction (calculated, isolated molecules, 298.15 K, ±2 kJ/mol)

reaction	reaction enthalpy (kJ/mol)	ΔG (kJ/mol)
O=[N+]([O-])c1coc(Br)c1 + O ⇌ Brc1ccco1 + O[N+](=O)[O-]	108.4	103.4
Clc1ccco1 + Br ⇌ Brc1ccco1 + Cl	-2.9	-3.0